Enthalpies of isomers of C6H9NO2, calculated (gas phase, 298.15 K, ±0.008 eV):

isomer: ΔH relative to the lowest isomer listed (eV)
C=CC/C(O)=C/C(N)=O: 0.000
C=CC/C(O)=C\C(N)=O: 0.401